Calculated proton affinities of CN(C)C=CCS (isolated molecules, 298.15 K, ±0.4 kcal/mol)

ion formed	atom	proton affinity (kcal/mol)
C[NH+](C)C=CCS	N	224.6